**Calculated conformers (gas phase, atoms numbered as in the SMILES, hydrogens last, ±0.1 kcal/mol)**

**OB(O)C1=C[C@@H]1Br**

conformer: shape | ΔE (kcal/mol)
1: H8-O1-B2-O3 180°; O1-B2-O3-H9 0°; O1-B2-C4-C5 116° | 0.00
2: H8-O1-B2-O3 180°; O1-B2-O3-H9 180°; O1-B2-C4-C5 118° | 1.73
3: H8-O1-B2-O3 -178°; O1-B2-O3-H9 1°; O1-B2-C4-C5 12° | 2.17

11
OB(O)C1=C[C@@H]1Br conformer 1, 0.00 kcal/mol
O -0.0371 -1.7647 -0.9741
B 0.6707 -0.6102 -0.8667
O 1.7781 -0.4078 -1.6164
C 0.1912 0.4785 0.1300
C 0.2926 1.2481 1.1850
C -1.0653 0.9756 0.7459
Br -2.1723 -0.3231 1.7336
H -0.7989 -1.7955 -0.3886
H 1.9644 -1.1572 -2.1866
H 0.9083 1.6701 1.9571
H -1.7316 1.6862 0.2808

11
OB(O)C1=C[C@@H]1Br conformer 2, 1.73 kcal/mol
O -1.9907 -0.0569 -0.8737
B -0.6850 -0.2878 -1.1392
O -0.3631 -0.7118 -2.3854
C 0.3701 -0.0576 -0.0157
C 1.3104 -0.4308 0.8183
C 0.6140 0.7928 1.1798
Br -0.7301 0.7595 2.6130
H -2.1418 0.2380 0.0277
H 0.5759 -0.8489 -2.5057
H 2.0063 -1.1829 1.1415
H 1.0341 1.7863 1.1393

11
OB(O)C1=C[C@@H]1Br conformer 3, 2.17 kcal/mol
O 0.4095 2.2714 -0.0812
B 0.3211 1.0680 0.5496
O 0.4684 0.9998 1.8914
C 0.0665 -0.2531 -0.2286
C -0.0117 -0.9277 -1.3507
C -0.3233 -1.6815 -0.1409
Br -2.1833 -2.1394 0.2500
H 0.2682 2.2158 -1.0262
H 0.6193 1.8624 2.2841
H 0.0585 -0.9619 -2.4224
H 0.3067 -2.4538 0.2749

**C1CS[C@@H]2CNC[C@@H]2C1**

1: C5 on C4 equatorial; C7 on C8 axial | 0.00
2: differs in other angles | 1.24
3: differs in other angles | 1.77

**C1CS[C@@H]2CNC[C@H]2C1**

1: C5 on C4 equatorial; C7 on C8 equatorial | 0.00
2: differs in other angles | 4.54

**CC#C[C@@H]1C[C@@H]1OC(F)(F)F**

1: C5-C6-O7-C8 -166°; C6-O7-C8-F9 -65° | 0.00
2: C5-C6-O7-C8 84°; C6-O7-C8-F9 176° | 0.26

18
CC#C[C@@H]1C[C@@H]1OC(F)(F)F conformer 1, 0.00 kcal/mol
C -2.2310 2.2612 -0.8976
C -1.5480 1.2286 -0.1259
C -0.9792 0.3738 0.5065
C -0.2864 -0.6439 1.2474
C 0.9876 -0.2753 1.9896
C 1.0659 -1.1266 0.7811
O 1.6506 -0.5112 -0.3427
C 1.4613 -1.1643 -1.5015
F 2.0711 -2.3574 -1.5080
F 0.1777 -1.3923 -1.7718
F 1.9759 -0.4329 -2.4718
H -3.2001 2.4918 -0.4594
H -1.6416 3.1758 -0.9187
H -2.3893 1.9346 -1.9237
H -0.9095 -1.4021 1.7004
H 1.1769 -0.7287 2.9493
H 1.3163 0.7450 1.8687
H 1.3016 -2.1762 0.8780

18
CC#C[C@@H]1C[C@@H]1OC(F)(F)F conformer 2, 0.26 kcal/mol
C 0.6961 0.0321 3.4738
C 0.0171 -0.2768 2.2199
C -0.5377 -0.5238 1.1782
C -1.1950 -0.8106 -0.0682
C -0.3924 -1.3998 -1.2146
C -0.8745 0.0085 -1.2837
O 0.0478 1.0539 -1.0778
C 0.7420 1.4175 -2.1666
F 1.4912 2.4553 -1.8458
F 1.5415 0.4491 -2.6220
F -0.0518 1.7681 -3.1849
H 0.8455 -0.8684 4.0664
H 1.6699 0.4768 3.2784
H 0.1136 0.7367 4.0641
H -2.2266 -1.1220 0.0096
H -0.8651 -2.1315 -1.8506
H 0.6602 -1.5374 -1.0263
H -1.6819 0.2722 -1.9500

**O[C@@H]1CCC[C@@H]2CC[C@@H]21**

conformer: shape; ΔE (kcal/mol)
1: H10-O1-C2-C3 69°; 0.00
2: H10-O1-C2-C3 -57°; 1.71
3: H10-O1-C2-C3 51°; 2.69
4: H10-O1-C2-C3 -178°; 3.33
5: H10-O1-C2-C3 51°; 4.68

**O[C@@H]1CCC[C@H]2CC[C@@H]21**

conformer: shape | ΔE (kcal/mol)
1: H10-O1-C2-C3 179°; O1 on C2 axial; C7 on C6 equatorial; C8 on C9 equatorial | 0.00
2: H10-O1-C2-C3 62°; O1 on C2 axial; C7 on C6 equatorial; C8 on C9 equatorial | 0.61
3: H10-O1-C2-C3 -177° | 3.82
4: H10-O1-C2-C3 56° | 4.85